**Conformers (computed, gas phase, atoms numbered as in the SMILES, hydrogens last, ±0.004 eV)**

CO/C(=N/[C@H]1[C@@H](O)NC[C@@H]1C(C)(C)C)c1n[nH]c(C(C)C)n1:

| conformer | shape | ΔE (eV) |
| --- | --- | --- |
| 1 | C1-O2-C3-N4 -2°; C3-N4-C5-C6 125°; C5-C6-O7-H28 -24°; C9-C10-C11-C12 -55°; O2-C3-C15-N16 -37°; hydrogen bond O7-H···N4 2.03 Å | 0.000 |
| 2 | C1-O2-C3-N4 -2°; C3-N4-C5-C6 136°; C5-C6-O7-H28 48°; C9-C10-C11-C12 174°; O2-C3-C15-N16 -40° | 0.111 |
| 3 | C1-O2-C3-N4 -2°; C3-N4-C5-C6 127°; C5-C6-O7-H28 -31°; C9-C10-C11-C12 168°; O2-C3-C15-N16 129°; hydrogen bond O7-H···N4 2.08 Å | 0.162 |
| 4 | C1-O2-C3-N4 -2°; C3-N4-C5-C6 93°; C5-C6-O7-H28 60°; C9-C10-C11-C12 -61°; O2-C3-C15-N16 -19° | 0.167 |
| 5 | C1-O2-C3-N4 0°; C3-N4-C5-C6 100°; C5-C6-O7-H28 144°; C9-C10-C11-C12 -73°; O2-C3-C15-N16 140° | 0.203 |

CO/C(=N\[C@H]1[C@H](O)NC[C@H]1C(C)(C)C)c1n[nH]c(C(C)C)n1:

| conformer | shape | ΔE (eV) |
| --- | --- | --- |
| 1 | C1-O2-C3-N4 -159°; C3-N4-C5-C6 124°; C5-C6-O7-H28 -140°; C9-C10-C11-C12 -72°; O2-C3-C15-N16 -134° | 0.000 |
| 2 | C1-O2-C3-N4 -149°; C3-N4-C5-C6 121°; C5-C6-O7-H28 -137°; C9-C10-C11-C12 48°; O2-C3-C15-N16 29° | 0.019 |
| 3 | C1-O2-C3-N4 -119°; C3-N4-C5-C6 121°; C5-C6-O7-H28 -138°; C9-C10-C11-C12 170°; O2-C3-C15-N16 8° | 0.035 |
| 4 | C1-O2-C3-N4 162°; C3-N4-C5-C6 89°; C5-C6-O7-H28 69°; C9-C10-C11-C12 168°; O2-C3-C15-N16 134° | 0.140 |
| 5 | C1-O2-C3-N4 161°; C3-N4-C5-C6 105°; C5-C6-O7-H28 -65°; C9-C10-C11-C12 -58°; O2-C3-C15-N16 136° | 0.170 |

CO/C(=N\[C@H]1[C@@H](C(C)(C)C)CN[C@H]1O)c1n[nH]c(C(C)C)n1:

| conformer | shape | ΔE (eV) |
| --- | --- | --- |
| 1 | C1-O2-C3-N4 -156°; C3-N4-C5-C6 103°; C5-C6-C7-C8 56°; N12-C13-O14-H41 143°; O2-C3-C15-N16 35°; hydrogen bond O14-H···N4 2.01 Å | 0.000 |
| 2 | C1-O2-C3-N4 135°; C3-N4-C5-C6 154°; C5-C6-C7-C8 -46°; N12-C13-O14-H41 41°; O2-C3-C15-N16 149° | 0.019 |
| 3 | C1-O2-C3-N4 150°; C3-N4-C5-C6 133°; C5-C6-C7-C8 -47°; N12-C13-O14-H41 53°; O2-C3-C15-N16 -35° | 0.032 |
| 4 | C1-O2-C3-N4 125°; C3-N4-C5-C6 150°; C5-C6-C7-C8 -163°; N12-C13-O14-H41 42°; O2-C3-C15-N16 -19° | 0.036 |
| 5 | C1-O2-C3-N4 -156°; C3-N4-C5-C6 130°; C5-C6-C7-C8 78°; N12-C13-O14-H41 84°; O2-C3-C15-N16 39°; hydrogen bond O14-H···N4 2.04 Å | 0.037 |

CC(=O)CC/N=C\C(F)(F)F:

| conformer | shape | ΔE (eV) |
| --- | --- | --- |
| 1 | C1-C2-C4-C5 -173°; C2-C4-C5-N6 -172°; C4-C5-N6-C7 -111°; N6-C7-C8-F9 175° | 0.000 |
| 2 | C1-C2-C4-C5 -177°; C2-C4-C5-N6 -173°; C4-C5-N6-C7 -109°; N6-C7-C8-F9 55° | 0.002 |
| 3 | C1-C2-C4-C5 -150°; C2-C4-C5-N6 70°; C4-C5-N6-C7 153°; N6-C7-C8-F9 170° | 0.023 |
| 4 | C1-C2-C4-C5 -47°; C2-C4-C5-N6 -53°; C4-C5-N6-C7 -109°; N6-C7-C8-F9 176° | 0.047 |

CC[C@H]1C[C@H]1C(=O)OC:

| conformer | shape | ΔE (eV) |
| --- | --- | --- |
| 1 | C1-C2-C3-C4 -149°; C4-C5-C6-O7 18°; C5-C6-O8-C9 -179° | 0.000 |
| 2 | C1-C2-C3-C4 85°; C4-C5-C6-O7 17°; C5-C6-O8-C9 -180° | 0.022 |
| 3 | C1-C2-C3-C4 -148°; C4-C5-C6-O7 -163°; C5-C6-O8-C9 178° | 0.075 |
| 4 | C1-C2-C3-C4 87°; C4-C5-C6-O7 -165°; C5-C6-O8-C9 178° | 0.096 |

CC[C@H]1C[C@@H]1C(=O)OC:

| conformer | shape | ΔE (eV) |
| --- | --- | --- |
| 1 | C1-C2-C3-C4 -152°; C4-C5-C6-O7 -31°; C5-C6-O8-C9 180° | 0.000 |
| 2 | C1-C2-C3-C4 84°; C4-C5-C6-O7 -32°; C5-C6-O8-C9 180° | 0.007 |
| 3 | C1-C2-C3-C4 -152°; C4-C5-C6-O7 150°; C5-C6-O8-C9 -178° | 0.049 |
| 4 | C1-C2-C3-C4 -31°; C4-C5-C6-O7 -33°; C5-C6-O8-C9 -180° | 0.061 |